Calculated conformers of N#Cc1nc(OC(=O)[C@H]2C[C@@H]3CCCNCC[C@H]32)oc1N (isolated molecules, atoms numbered as in the SMILES, hydrogens last, ±0.4 kJ/mol):

conformer	shape	energy above the lowest (kJ/mol)
1	N4-C5-O6-C7 -94°; C5-O6-C7-O8 -6°; O6-C7-C9-C10 172°; O19-C20-N21-H38 -37°	0.00
2	N4-C5-O6-C7 -99°; C5-O6-C7-O8 -6°; O6-C7-C9-C10 171°; O19-C20-N21-H38 168°	1.19
3	N4-C5-O6-C7 -104°; C5-O6-C7-O8 1°; O6-C7-C9-C10 -27°; O19-C20-N21-H38 -37°	1.59
4	N4-C5-O6-C7 104°; C5-O6-C7-O8 -2°; O6-C7-C9-C10 170°; O19-C20-N21-H38 38°	1.79